Computed conformers (gas phase, atoms numbered as in the SMILES, hydrogens last, ±0.4 kJ/mol):

CC(=O)[C@@H]1CSCC[C@H]1OC(F)(F)F

| conformer | shape | relative energy (kJ/mol) |
| --- | --- | --- |
| 1 | C1-C2-C4-C5 -44°; C8-C9-O10-C11 -130°; C9-O10-C11-F12 -59°; C2 on C4 axial; O10 on C9 axial | 0.00 |
| 2 | C1-C2-C4-C5 -126°; C8-C9-O10-C11 -101°; C9-O10-C11-F12 56°; C2 on C4 equatorial; O10 on C9 equatorial | 1.96 |
| 3 | C1-C2-C4-C5 64°; C8-C9-O10-C11 -96°; C9-O10-C11-F12 55°; C2 on C4 equatorial; O10 on C9 equatorial | 12.49 |
| 4 | C1-C2-C4-C5 -123°; C8-C9-O10-C11 44°; C9-O10-C11-F12 -75°; C2 on C4 equatorial; O10 on C9 equatorial | 12.61 |
| 5 | C1-C2-C4-C5 166°; C8-C9-O10-C11 -168°; C9-O10-C11-F12 159°; C2 on C4 axial; O10 on C9 axial | 16.77 |

C=C(/C=C/NC(C)=O)S(C)(=O)=O

| conformer | shape | relative energy (kJ/mol) |
| --- | --- | --- |
| 1 | C1-C2-C3-C4 -39°; C3-C4-N5-C6 177°; C4-N5-C6-C7 -179°; C1-C2-S9-C10 109° | 0.00 |
| 2 | C1-C2-C3-C4 39°; C3-C4-N5-C6 -177°; C4-N5-C6-C7 179°; C1-C2-S9-C10 -110° | 0.11 |
| 3 | C1-C2-C3-C4 167°; C3-C4-N5-C6 178°; C4-N5-C6-C7 1°; C1-C2-S9-C10 108° | 0.99 |
| 4 | C1-C2-C3-C4 -173°; C3-C4-N5-C6 174°; C4-N5-C6-C7 -179°; C1-C2-S9-C10 -111° | 1.64 |
| 5 | C1-C2-C3-C4 165°; C3-C4-N5-C6 -2°; C4-N5-C6-C7 177°; C1-C2-S9-C10 109° | 2.29 |